Isomers, computed (isolated molecules, 298.15 K)

**C8H12O3S (±0.2 kcal/mol)**

isomer,enthalpy above the lowest of these (kcal/mol)
C=C[C@H](OC)S/C=C/OC(C)=O,1.0
C=C[C@H](OC)S/C=C\OC(C)=O,0.0

**C13H23NO (±0.2 kcal/mol)**

isomer,enthalpy above the lowest of these (kcal/mol)
C1CC[C@H]2CCO[C@@H]3CCCC[C@@]23NC1,5.6
C1CC[C@H]2CCO[C@H]3CCCC[C@]23NC1,2.6
C1CC[C@H]2CCO[C@@H]3CCCC[C@]23NC1,1.6
C1CC[C@H]2CCO[C@H]3CCCC[C@@]23NC1,0.0

**C15H22N6O3 (±1 kcal/mol)**

isomer,enthalpy above the lowest of these (kcal/mol)
C#CO[C@H]1CC[C@H](C(=O)C(C)(C)NC(=O)c2nn[nH]n2)CCNC1,82.7
CC(=O)N[C@](C)(C#CNC(=O)Nc1ncn[nH]1)OC1CCCCC1,18.5
O=C(NC(=O)c1nnn[nH]1)N[C@H]1CCC[C@H]2[C@H]3CCC[C@H]3O[C@@H]2C1,0.0